# Acidities, computed (gas phase, 298.15 K, ±0.5 kcal/mol)

## Nc1nn(C=CC23CNCCC2CNO3)cc1B(O)O

| ion formed | atom | deprotonation enthalpy (kcal/mol) |
| --- | --- | --- |
| Nc1nn(C=CC23CNCCC2CNO3)cc1B([O-])O | O | 346.5 |
| [NH-]c1nn(C=CC23CNCCC2CNO3)cc1B(O)O | N | 367.7 |
| Nc1nn(C=CC23CNCCC2C[N-]O3)cc1B(O)O | N | 375.7 |
| Nc1nn(C=CC23C[N-]CCC2CNO3)cc1B(O)O | N | 378.6 |

## Nc1nn[nH]n1

| ion formed | atom | deprotonation enthalpy (kcal/mol) |
| --- | --- | --- |
| Nc1nn[n-]n1 | N | 334.8 |
| [NH-]c1nn[nH]n1 | N | 362.6 |

## Nc1nnc(C(=O)O)s1

| ion formed | atom | deprotonation enthalpy (kcal/mol) |
| --- | --- | --- |
| [NH-]c1nnc(C(=O)O)s1 | N | 331.9 |
| Nc1nnc(C(=O)[O-])s1 | O | 333.0 |

## Nc1nnc(C(Cl)Cl)[nH]1

| ion formed | atom | deprotonation enthalpy (kcal/mol) |
| --- | --- | --- |
| Nc1nnc(C(Cl)Cl)[n-]1 | N | 328.2 |
| [NH-]c1nnc(C(Cl)Cl)[nH]1 | N | 345.8 |